# Conformers (calculated, isolated molecules, atoms numbered as in the SMILES, hydrogens last, ±0.4 kJ/mol)

## C[C@@H]1[C@@H](Cl)CC[C@H]1OCC=O

conformer,shape,ΔE (kJ/mol)
1,C6-C7-O8-C9 -71°; C7-O8-C9-C10 -179°; O8-C9-C10-O11 -179°,0.00
2,C6-C7-O8-C9 -175°; C7-O8-C9-C10 171°; O8-C9-C10-O11 174°,0.26
3,C6-C7-O8-C9 -82°; C7-O8-C9-C10 -76°; O8-C9-C10-O11 4°,0.53
4,C6-C7-O8-C9 -175°; C7-O8-C9-C10 73°; O8-C9-C10-O11 -2°,2.36
5,C6-C7-O8-C9 -120°; C7-O8-C9-C10 68°; O8-C9-C10-O11 -5°,3.97

## C[C@@H]1[C@@H](OCC=O)CC[C@@H]1Cl

conformer,shape,ΔE (kJ/mol)
1,C2-C3-O4-C5 -168°; C3-O4-C5-C6 179°; O4-C5-C6-O7 177°,0.00
2,C2-C3-O4-C5 -162°; C3-O4-C5-C6 77°; O4-C5-C6-O7 -2°,1.35
3,C2-C3-O4-C5 -165°; C3-O4-C5-C6 74°; O4-C5-C6-O7 -161°,1.51
4,C2-C3-O4-C5 -126°; C3-O4-C5-C6 -69°; O4-C5-C6-O7 3°,5.07
5,C2-C3-O4-C5 -162°; C3-O4-C5-C6 76°; O4-C5-C6-O7 -4°,6.40

## C[C@@H]1[C@H](Cl)CC[C@@H]1OCC=O

conformer,shape,ΔE (kJ/mol)
1,C6-C7-O8-C9 172°; C7-O8-C9-C10 -174°; O8-C9-C10-O11 -173°,0.00
2,C6-C7-O8-C9 168°; C7-O8-C9-C10 -75°; O8-C9-C10-O11 4°,1.87
3,C6-C7-O8-C9 70°; C7-O8-C9-C10 179°; O8-C9-C10-O11 179°,2.03
4,C6-C7-O8-C9 72°; C7-O8-C9-C10 75°; O8-C9-C10-O11 -3°,4.22

## C[C@H]1[C@@H](OCC=O)CC[C@@H]1Cl

conformer,shape,ΔE (kJ/mol)
1,C2-C3-O4-C5 -166°; C3-O4-C5-C6 178°; O4-C5-C6-O7 177°,0.00
2,C2-C3-O4-C5 -164°; C3-O4-C5-C6 76°; O4-C5-C6-O7 -162°,0.84
3,C2-C3-O4-C5 180°; C3-O4-C5-C6 -101°; O4-C5-C6-O7 5°,2.01
4,C2-C3-O4-C5 -108°; C3-O4-C5-C6 -72°; O4-C5-C6-O7 5°,2.38
5,C2-C3-O4-C5 -72°; C3-O4-C5-C6 -174°; O4-C5-C6-O7 -170°,2.89

## COC(=O)[C@@H]1C[C@@H](Cl)C(=O)O1

conformer,shape,ΔE (kJ/mol)
1,C1-O2-C3-O4 0°; O2-C3-C5-C6 -102°,0.00
2,C1-O2-C3-O4 -2°; O2-C3-C5-C6 81°,1.89
3,C1-O2-C3-O4 -1°; O2-C3-C5-C6 -97°,2.85
4,C1-O2-C3-O4 1°; O2-C3-C5-C6 157°,4.16

## CC(C)(C)CNC(=O)c1cccc(C=O)c1

conformer,shape,ΔE (kJ/mol)
1,C1-C2-C5-N6 61°; C2-C5-N6-C7 100°; C5-N6-C7-O8 -1°; N6-C7-C9-C10 160°; C12-C13-C14-O15 -180°,0.00
2,C1-C2-C5-N6 179°; C2-C5-N6-C7 104°; C5-N6-C7-O8 0°; N6-C7-C9-C10 27°; C12-C13-C14-O15 -1°,1.69
3,C1-C2-C5-N6 179°; C2-C5-N6-C7 99°; C5-N6-C7-O8 1°; N6-C7-C9-C10 -27°; C12-C13-C14-O15 1°,1.95
4,C1-C2-C5-N6 180°; C2-C5-N6-C7 105°; C5-N6-C7-O8 -1°; N6-C7-C9-C10 -155°; C12-C13-C14-O15 2°,2.47
5,C1-C2-C5-N6 -61°; C2-C5-N6-C7 99°; C5-N6-C7-O8 1°; N6-C7-C9-C10 157°; C12-C13-C14-O15 -1°,2.70